Proton affinities, computed (gas phase, 298.15 K, machine-learned potential, ±2 kJ/mol)

**CN(C)c1ccccc1Cc1ccccc1**

ion formed	atom	proton affinity (kJ/mol)
C[NH+](C)c1ccccc1Cc1ccccc1	N	984

**C#CCCCOS(=O)(=O)O**

ion formed	atom	proton affinity (kJ/mol)
C#CCCCOS(=O)(O)=[OH+]	O	793
C#CCCC[OH+]S(=O)(=O)O	O	748
C#CCCCOS(=O)(=O)[OH2+]	O	729

**Cc1ccc(C=NOC(=O)CP(C)C)cc1**

ion formed	atom	proton affinity (kJ/mol)
Cc1ccc(C=NOC(=O)C[PH+](C)C)cc1	P	968
Cc1ccc(C=[NH+]OC(=O)CP(C)C)cc1	N	920
Cc1ccc(C=NOC(=[OH+])CP(C)C)cc1	O	902
Cc1ccc(C=N[OH+]C(=O)CP(C)C)cc1	O	796

**CC(C)(C)c1cc(C(=O)O)n[nH]1**

ion formed	atom	proton affinity (kJ/mol)
CC(C)(C)c1cc(C(=O)O)[nH+][nH]1	N	909
CC(C)(C)c1cc(C(O)=[OH+])n[nH]1	O	870
CC(C)(C)c1cc(C(=O)[OH2+])n[nH]1	O	787